## Bond strengths, computed (gas phase, 298.15 K, ±2 kJ/mol)

### CC(=O)Nc1coc(O)n1

| bond | radicals formed | bond dissociation enthalpy (kJ/mol) |
| --- | --- | --- |
| C-C | [CH3] + O=[C]Nc1coc(O)n1 | 377.1 |
| C-N | C[C]=O + [NH]c1coc(O)n1 | 337.2 |
| C-N | CC([NH])=O + Oc1n[c]co1 | 498.6 |
| C-O | CC(=O)Nc1co[c]n1 + [OH] | 510.2 |
| C-H | [CH2]C(=O)Nc1coc(O)n1 + [H] | 409.2 |
| N-H | CC(=O)[N]c1coc(O)n1 + [H] | 396.9 |
| C-H | CC(=O)Nc1[c]oc(O)n1 + [H] | 509.5 |
| O-H | CC(=O)Nc1coc([O])n1 + [H] | 307.7 |

### CC(=O)Nc1coc(OC(C)=O)n1

| bond | radicals formed | bond dissociation enthalpy (kJ/mol) |
| --- | --- | --- |
| C-C | [CH3] + CC(=O)Oc1nc(N[C]=O)co1 | 377.8 |
| C-N | C[C]=O + CC(=O)Oc1nc([NH])co1 | 344.3 |
| C-N | CC([NH])=O + CC(=O)Oc1n[c]co1 | 499.7 |
| C-O | CC(=O)Nc1co[c]n1 + CC([O])=O | 444.2 |
| C-O | CC(=O)Nc1coc([O])n1 + C[C]=O | 241.9 |
| C-C | CC(=O)Nc1coc(O[C]=O)n1 + [CH3] | 398.2 |
| C-H | [CH2]C(=O)Nc1coc(OC(C)=O)n1 + [H] | 409.5 |
| N-H | CC(=O)[N]c1coc(OC(C)=O)n1 + [H] | 405.2 |
| C-H | CC(=O)Nc1[c]oc(OC(C)=O)n1 + [H] | 518.1 |
| C-H | [CH2]C(=O)Oc1nc(NC(C)=O)co1 + [H] | 412.9 |

### CC(=O)Nc1coc(S)n1

| bond | radicals formed | bond dissociation enthalpy (kJ/mol) |
| --- | --- | --- |
| C-C | [CH3] + O=[C]Nc1coc(S)n1 | 377.7 |
| C-N | C[C]=O + [NH]c1coc(S)n1 | 342.9 |
| C-N | CC([NH])=O + Sc1n[c]co1 | 498.6 |
| C-S | CC(=O)Nc1co[c]n1 + [SH] | 393.4 |
| C-H | [CH2]C(=O)Nc1coc(S)n1 + [H] | 409.4 |
| N-H | CC(=O)[N]c1coc(S)n1 + [H] | 402.8 |
| C-H | CC(=O)Nc1[c]oc(S)n1 + [H] | 511.3 |
| S-H | CC(=O)Nc1coc([S])n1 + [H] | 325.0 |

### CC(=O)Nc1coc([N+](=O)[O-])n1

| bond | radicals formed | bond dissociation enthalpy (kJ/mol) |
| --- | --- | --- |
| C-C | [CH3] + O=[C]Nc1coc([N+](=O)[O-])n1 | 382.6 |
| C-N | C[C]=O + [NH]c1coc([N+](=O)[O-])n1 | 357.3 |
| C-N | CC([NH])=O + O=[N+]([O-])c1n[c]co1 | 503.7 |
| C-H | [CH2]C(=O)Nc1coc([N+](=O)[O-])n1 + [H] | 410.2 |
| N-H | CC(=O)[N]c1coc([N+](=O)[O-])n1 + [H] | 421.7 |
| C-H | CC(=O)Nc1[c]oc([N+](=O)[O-])n1 + [H] | 518.6 |
| C-N | CC(=O)Nc1co[c]n1 + O=[N+][O-] | 288.8 |

### CC(=O)Nc1cocn1

| bond | radicals formed | bond dissociation enthalpy (kJ/mol) |
| --- | --- | --- |
| C-C | [CH3] + O=[C]Nc1cocn1 | 377.5 |
| C-N | C[C]=O + [NH]c1cocn1 | 348.7 |
| C-N | CC([NH])=O + [c]1cocn1 | 498.4 |
| C-H | [CH2]C(=O)Nc1cocn1 + [H] | 409.6 |
| N-H | CC(=O)[N]c1cocn1 + [H] | 409.9 |
| C-H | CC(=O)Nc1[c]ocn1 + [H] | 517.5 |
| C-H | CC(=O)Nc1co[c]n1 + [H] | 499.2 |

### CC(=O)Nc1nc(-c2ccccc2)co1

| bond | radicals formed | bond dissociation enthalpy (kJ/mol) |
| --- | --- | --- |
| C-C | [CH3] + O=[C]Nc1nc(-c2ccccc2)co1 | 378.4 |
| C-N | C[C]=O + [NH]c1nc(-c2ccccc2)co1 | 323.8 |
| C-N | CC([NH])=O + [c]1nc(-c2ccccc2)co1 | 495.3 |
| C-C | CC(=O)Nc1n[c]co1 + [c]1ccccc1 | 529.5 |
| C-H | [CH2]C(=O)Nc1nc(-c2ccccc2)co1 + [H] | 410.1 |
| N-H | CC(=O)[N]c1nc(-c2ccccc2)co1 + [H] | 393.9 |
| C-H | CC(=O)Nc1nc(-c2[c]cccc2)co1 + [H] | 470.1 |
| C-H | CC(=O)Nc1nc(-c2c[c]ccc2)co1 + [H] | 471.7 |
| C-H | CC(=O)Nc1nc(-c2cc[c]cc2)co1 + [H] | 473.1 |
| C-H | CC(=O)Nc1nc(-c2ccccc2)[c]o1 + [H] | 509.9 |

### CC(=O)Nc1nc(C(F)(F)F)co1

| bond | radicals formed | bond dissociation enthalpy (kJ/mol) |
| --- | --- | --- |
| C-C | [CH3] + O=[C]Nc1nc(C(F)(F)F)co1 | 380.4 |
| C-N | C[C]=O + [NH]c1nc(C(F)(F)F)co1 | 335.2 |
| C-N | CC([NH])=O + FC(F)(F)c1co[c]n1 | 499.1 |
| C-C | CC(=O)Nc1n[c]co1 + F[C](F)F | 482.5 |
| C-F | CC(=O)Nc1nc([C](F)F)co1 + [F] | 511.8 |
| C-H | [CH2]C(=O)Nc1nc(C(F)(F)F)co1 + [H] | 410.2 |
| N-H | CC(=O)[N]c1nc(C(F)(F)F)co1 + [H] | 409.0 |
| C-H | CC(=O)Nc1nc(C(F)(F)F)[c]o1 + [H] | 517.7 |

### CC(=O)Nc1nc(C(N)=O)co1

| bond | radicals formed | bond dissociation enthalpy (kJ/mol) |
| --- | --- | --- |
| C-C | [CH3] + NC(=O)c1coc(N[C]=O)n1 | 378.8 |
| C-N | C[C]=O + [NH]c1nc(C(N)=O)co1 | 327.7 |
| C-N | CC([NH])=O + NC(=O)c1co[c]n1 | 493.8 |
| C-C | CC(=O)Nc1n[c]co1 + N[C]=O | 460.4 |
| C-N | CC(=O)Nc1nc([C]=O)co1 + [NH2] | 430.3 |
| C-H | [CH2]C(=O)Nc1nc(C(N)=O)co1 + [H] | 411.1 |
| N-H | CC(=O)[N]c1nc(C(N)=O)co1 + [H] | 394.5 |
| N-H | CC(=O)Nc1nc(C([NH])=O)co1 + [H] | 481.2 |
| C-H | CC(=O)Nc1nc(C(N)=O)[c]o1 + [H] | 518.3 |